Bond dissociation enthalpies, computed (isolated molecules, 298.15 K, from a machine-learned potential, ±0.02 eV)

O=C(O)CC=NCCO

bond,radicals formed,bond dissociation enthalpy (eV)
O-H,[O]C(=O)CC=NCCO + [H] (hydrogen atom),4.811
C-O,O=[C]CC=NCCO + [OH] (hydroxyl radical),4.760
O-H,[O]CCN=CCC(=O)O + [H] (hydrogen atom),4.589
C-H,O=C(O)C[C]=NCCO + [H] (hydrogen atom),4.306
C-O,[CH2]CN=CCC(=O)O + [OH] (hydroxyl radical),4.139
C-H,O=C(O)CC=NC[CH]O + [H] (hydrogen atom),4.135
C-H,O=C(O)CC=N[CH]CO + [H] (hydrogen atom),3.805
C-C,[CH2]C(=O)O + [CH]=NCCO,3.742
C-H,O=C(O)[CH]C=NCCO + [H] (hydrogen atom),3.736
C-C,O=[C]O + [CH2]C=NCCO,3.504
C-N,[N]=CCC(=O)O + [CH2]CO,3.395
C-C,[CH2]N=CCC(=O)O + [CH2]O,3.346

O=[N+]([O-])CN=CCCO

bond,radicals formed,bond dissociation enthalpy (eV)
O-H,[O]CCC=NC[N+](=O)[O-] + [H] (hydrogen atom),4.686
C-H,O=[N+]([O-])CN=[C]CCO + [H] (hydrogen atom),4.243
C-O,[CH2]CC=NC[N+](=O)[O-] + [OH] (hydroxyl radical),4.215
C-H,O=[N+]([O-])CN=CC[CH]O + [H] (hydrogen atom),4.152
C-C,[CH]=NC[N+](=O)[O-] + [CH2]CO,4.136
C-H,O=[N+]([O-])CN=C[CH]CO + [H] (hydrogen atom),3.908
C-H,O=[N+]([O-])[CH]N=CCCO + [H] (hydrogen atom),3.772
C-C,[CH2]C=NC[N+](=O)[O-] + [CH2]O,3.422
C-N,[CH2][N+](=O)[O-] + [N]=CCCO,3.246
C-N,O=[N+][O-] + [CH2]N=CCCO,2.079

O=[N+]([O-])CN=CCO

bond,radicals formed,bond dissociation enthalpy (eV)
O-H,[O]CC=NC[N+](=O)[O-] + [H] (hydrogen atom),4.738
C-H,O=[N+]([O-])CN=[C]CO + [H] (hydrogen atom),4.366
C-C,[CH]=NC[N+](=O)[O-] + [CH2]O,3.952
C-H,O=[N+]([O-])[CH]N=CCO + [H] (hydrogen atom),3.805
C-O,[CH2]C=NC[N+](=O)[O-] + [OH] (hydroxyl radical),3.704
C-H,O=[N+]([O-])CN=C[CH]O + [H] (hydrogen atom),3.408
C-N,[CH2][N+](=O)[O-] + [N]=CCO,3.330
C-N,O=[N+][O-] + [CH2]N=CCO,2.096

OCC=NCC(F)F

bond,radicals formed,bond dissociation enthalpy (eV)
C-F,OCC=NC[CH]F + [F] (fluorine atom),5.259
O-H,[O]CC=NCC(F)F + [H] (hydrogen atom),4.712
C-H,OCC=NC[C](F)F + [H] (hydrogen atom),4.455
C-H,OC[C]=NCC(F)F + [H] (hydrogen atom),4.335
C-H,OCC=N[CH]C(F)F + [H] (hydrogen atom),3.980
C-C,[CH2]O + [CH]=NCC(F)F,3.900
C-O,[OH] (hydroxyl radical) + [CH2]C=NCC(F)F,3.673
C-C,[CH2]N=CCO + F[CH]F,3.645
C-N,[N]=CCO + [CH2]C(F)F,3.463
C-H,O[CH]C=NCC(F)F + [H] (hydrogen atom),3.419

OCC=NCO

bond,radicals formed,bond dissociation enthalpy (eV)
O-H,[O]CC=NCO + [H] (hydrogen atom),4.675
O-H,[O]CN=CCO + [H] (hydrogen atom),4.515
C-H,OC[C]=NCO + [H] (hydrogen atom),4.324
C-C,[CH2]O + [CH]=NCO,3.887
C-O,[CH2]N=CCO + [OH] (hydroxyl radical),3.724
C-O,[OH] (hydroxyl radical) + [CH2]C=NCO,3.685
C-H,O[CH]N=CCO + [H] (hydrogen atom),3.472
C-H,O[CH]C=NCO + [H] (hydrogen atom),3.436
C-N,[N]=CCO + [CH2]O,3.383

OCCC=NCC1CC1

bond,radicals formed,bond dissociation enthalpy (eV)
C-H,OCCC=NCC1[CH]C1 + [H] (hydrogen atom),4.724
O-H,[O]CCC=NCC1CC1 + [H] (hydrogen atom),4.682
C-H,OCCC=NC[C]1CC1 + [H] (hydrogen atom),4.658
C-O,[OH] (hydroxyl radical) + [CH2]CC=NCC1CC1,4.229
C-H,OCC[C]=NCC1CC1 + [H] (hydrogen atom),4.216
C-H,O[CH]CC=NCC1CC1 + [H] (hydrogen atom),4.096
C-C,[CH2]CO + [CH]=NCC1CC1,4.053
C-H,OC[CH]C=NCC1CC1 + [H] (hydrogen atom),3.881
C-C,[CH2]N=CCCO + [CH]1CC1,3.814
C-H,OCCC=N[CH]C1CC1 + [H] (hydrogen atom),3.665
C-C,[CH2]O + [CH2]C=NCC1CC1,3.424
C-N,[N]=CCCO + [CH2]C1CC1,3.223

OCCC=NCO

bond,radicals formed,bond dissociation enthalpy (eV)
O-H,[O]CCC=NCO + [H] (hydrogen atom),4.669
O-H,[O]CN=CCCO + [H] (hydrogen atom),4.516
C-H,OCC[C]=NCO + [H] (hydrogen atom),4.234
C-O,[OH] (hydroxyl radical) + [CH2]CC=NCO,4.200
C-H,O[CH]CC=NCO + [H] (hydrogen atom),4.106
C-C,[CH2]CO + [CH]=NCO,4.061
C-H,OC[CH]C=NCO + [H] (hydrogen atom),3.891
C-O,[CH2]N=CCCO + [OH] (hydroxyl radical),3.698
C-H,O[CH]N=CCCO + [H] (hydrogen atom),3.451
C-C,[CH2]O + [CH2]C=NCO,3.394
C-N,[N]=CCCO + [CH2]O,3.289

OCN=CC(F)F

bond,radicals formed,bond dissociation enthalpy (eV)
C-F,OCN=C[CH]F + [F] (fluorine atom),4.654
O-H,[O]CN=CC(F)F + [H] (hydrogen atom),4.538
C-H,OCN=[C]C(F)F + [H] (hydrogen atom),4.365
C-H,OCN=C[C](F)F + [H] (hydrogen atom),4.056
C-C,[CH]=NCO + F[CH]F,4.007
C-O,[OH] (hydroxyl radical) + [CH2]N=CC(F)F,3.670
C-N,[CH2]O + [N]=CC(F)F,3.349
C-H,O[CH]N=CC(F)F + [H] (hydrogen atom),3.323